Reaction enthalpies from bond strengths (calculated, isolated molecules, 298.15 K, bond dissociation enthalpies in kJ/mol, machine-learned potential, ±2 kJ/mol):

NC(=O)CS(=O)(=O)NCS + [H][H] -> CS(=O)(=O)NCS + NC=O: ΔH -18.9 kJ/mol
  broken: C-C in NC(=O)CS(=O)(=O)NCS 373.9, H-H in [H][H] 435.4
  formed: C-H in CS(=O)(=O)NCS 435.6, C-H in NC=O 392.6

NN1CCC(S)C1 + CCl -> CSC1CCN(N)C1 + Cl: ΔH -26.1 kJ/mol
  broken: S-H in NN1CCC(S)C1 366.0, C-Cl in CCl 349.7
  formed: S-C in CSC1CCN(N)C1 310.7, H-Cl in Cl 431.1

CSc1ccc(C(C)=O)nn1 + N -> CC(N)=O + CSc1cccnn1: ΔH -16.3 kJ/mol
  broken: C-C in CSc1ccc(C(C)=O)nn1 401.5, N-H in N 448.6
  formed: C-N in CC(N)=O 410.2, C-H in CSc1cccnn1 456.2